Reaction enthalpies from bond strengths (computed, gas phase, 298.15 K, bond dissociation enthalpies in kJ/mol, from a machine-learned potential, ±2 kJ/mol)

CN(C)c1nc(N)c[nH]1 + ClCl → CN(CCl)c1nc(N)c[nH]1 + Cl; broken C-H in CN(C)c1nc(N)c[nH]1 380.1, Cl-Cl in ClCl 242.0; formed C-Cl in CN(CCl)c1nc(N)c[nH]1 331.2, H-Cl in Cl 431.1; ΔH 622.1 - 762.3 = -140.2 kJ/mol